## Bond dissociation enthalpies, calculated (isolated molecules, 298.15 K, ±0.5 kcal/mol)

### C1=CCN(C2CO2)C=C1

bond: radicals formed; bond dissociation enthalpy (kcal/mol)
C-H: [CH]1C=CC=CN1C1CO1 + hydrogen atom ([H]); 69.0
C-N: C1=CC[N]C=C1 + [CH]1CO1; 69.1
C-H: C1=CCN([C]2CO2)C=C1 + hydrogen atom ([H]); 97.8
C-H: [CH]1OC1N1C=CC=CC1 + hydrogen atom ([H]); 101.6
C-H: [C]1=CC=CCN1C1CO1 + hydrogen atom ([H]); 107.3
C-H: [C]1=CCN(C2CO2)C=C1 + hydrogen atom ([H]); 111.4
C-H: [C]1=CC=CN(C2CO2)C1 + hydrogen atom ([H]); 112.4
C-H: [C]1=CN(C2CO2)CC=C1 + hydrogen atom ([H]); 115.5

### C1=CCNC=C1

C-H: [CH]1C=CC=CN1 + hydrogen atom ([H]); 68.1
N-H: C1=CC[N]C=C1 + hydrogen atom ([H]); 76.1
C-H: [C]1=CC=CCN1 + hydrogen atom ([H]); 108.0
C-H: [C]1=CCNC=C1 + hydrogen atom ([H]); 110.7
C-H: [C]1=CC=CNC1 + hydrogen atom ([H]); 111.9
C-H: [C]1=CNCC=C1 + hydrogen atom ([H]); 115.7

### CC#CN1C=CC=CC1

C-H: CC#CN1[CH]C=CC=C1 + hydrogen atom ([H]); 68.8
C-H: [CH2]C#CN1C=CC=CC1 + hydrogen atom ([H]); 88.0
C-N: [C]#CC + C1=CC[N]C=C1; 92.8
C-C: methyl radical ([CH3]) + [C]#CN1C=CC=CC1; 105.4
C-H: CC#CN1[C]=CC=CC1 + hydrogen atom ([H]); 110.6
C-H: CC#CN1C=C[C]=CC1 + hydrogen atom ([H]); 111.3
C-H: CC#CN1C=CC=[C]C1 + hydrogen atom ([H]); 112.0
C-H: CC#CN1C=[C]C=CC1 + hydrogen atom ([H]); 115.8